Calculated conformers (isolated molecules, atoms numbered as in the SMILES, hydrogens last, from a machine-learned potential, ±0.1 kcal/mol)

C#Cc1cccc(C(=O)CCN)c1:

{"conformer": "1", "shape": "C6-C7-C8-O9 1°; C7-C8-C10-C11 -179°; C8-C10-C11-N12 68°; C10-C11-N12-H22 -74°", "relative_energy_kcal_per_mol": 0.00}
{"conformer": "2", "shape": "C6-C7-C8-O9 -179°; C7-C8-C10-C11 -179°; C8-C10-C11-N12 68°; C10-C11-N12-H22 169°", "relative_energy_kcal_per_mol": 0.23}
{"conformer": "3", "shape": "C6-C7-C8-O9 -1°; C7-C8-C10-C11 178°; C8-C10-C11-N12 -66°; C10-C11-N12-H22 60°", "relative_energy_kcal_per_mol": 0.78}
{"conformer": "4", "shape": "C6-C7-C8-O9 -1°; C7-C8-C10-C11 180°; C8-C10-C11-N12 -176°; C10-C11-N12-H22 -70°", "relative_energy_kcal_per_mol": 1.55}
{"conformer": "5", "shape": "C6-C7-C8-O9 179°; C7-C8-C10-C11 -179°; C8-C10-C11-N12 -176°; C10-C11-N12-H22 -69°", "relative_energy_kcal_per_mol": 1.78}

CO[C@H]1[C@H](/C=N\O)C[C@H](O)N[C@@H]1C(=O)O:

{"conformer": "1", "shape": "C1-O2-C3-C4 -47°; C3-C4-C5-N6 137°; C5-N6-O7-H22 180°; C8-C9-O10-H26 -69°; N11-C12-C13-O14 30°; O2 on C3 equatorial; C5 on C4 equatorial; O10 on C9 equatorial; C13 on C12 equatorial; hydrogen bond O15-H···O2 1.74 Å", "relative_energy_kcal_per_mol": 0.00}
{"conformer": "2", "shape": "C1-O2-C3-C4 102°; C3-C4-C5-N6 -60°; C5-N6-O7-H22 -178°; C8-C9-O10-H26 -68°; N11-C12-C13-O14 16°; O2 on C3 equatorial; C5 on C4 equatorial; O10 on C9 equatorial; C13 on C12 equatorial; hydrogen bond O15-H···O2 1.76 Å", "relative_energy_kcal_per_mol": 0.37}
{"conformer": "3", "shape": "C1-O2-C3-C4 112°; C3-C4-C5-N6 142°; C5-N6-O7-H22 -178°; C8-C9-O10-H26 -175°; N11-C12-C13-O14 -71°; O2 on C3 equatorial; C5 on C4 equatorial; O10 on C9 equatorial; C13 on C12 equatorial", "relative_energy_kcal_per_mol": 0.41}
{"conformer": "4", "shape": "C1-O2-C3-C4 -55°; C3-C4-C5-N6 147°; C5-N6-O7-H22 -179°; C8-C9-O10-H26 -174°; N11-C12-C13-O14 -45°; O2 on C3 equatorial; C5 on C4 equatorial; O10 on C9 equatorial; C13 on C12 equatorial", "relative_energy_kcal_per_mol": 0.50}
{"conformer": "5", "shape": "C1-O2-C3-C4 113°; C3-C4-C5-N6 -63°; C5-N6-O7-H22 -180°; C8-C9-O10-H26 -65°; N11-C12-C13-O14 -111°; O2 on C3 equatorial; C5 on C4 equatorial; O10 on C9 equatorial; C13 on C12 equatorial", "relative_energy_kcal_per_mol": 0.91}